Distorted molecules, calculated positions (bohr) and forces (hartree/bohr, ±0.00018). Atoms in the order of the SMILES, hydrogens last

# O=P(O)(O)O[P@@](=O)(O)OCCCO

Energy above the relaxed shape: 0.2638 hartree

atom,x (bohr),y (bohr),z (bohr),Fx (hartree/bohr),Fy (hartree/bohr),Fz (hartree/bohr)
O1,1.222,3.373,-2.869,-0.4475,0.2924,-0.2050
P2,2.966,2.125,-1.960,0.5664,-0.3438,0.1672
O3,5.674,3.583,-2.609,0.0545,-0.0466,0.0357
O4,3.935,-0.772,-2.978,-0.0887,0.0614,0.0267
O5,3.313,1.566,1.064,-0.0033,0.0265,-0.0249
P6,1.312,0.731,2.984,-0.0683,-0.0524,-0.0507
O7,1.248,-2.027,3.339,-0.0131,0.0021,-0.0100
O8,1.855,2.117,5.283,0.0424,0.0623,0.1175
O9,-1.320,2.189,2.291,0.0080,-0.0557,-0.0259
C10,-3.584,0.427,1.609,0.0961,-0.0159,-0.0612
C11,-3.836,-0.395,-1.240,0.0866,0.1089,-0.0016
C12,-2.701,-2.725,-1.830,0.0497,-0.1145,-0.0648
O13,0.274,-3.285,-1.678,-0.0784,0.0212,0.0294
H14,7.527,2.536,-2.152,-0.0967,0.0426,-0.0189
H15,2.029,-1.583,-2.582,0.0522,-0.0100,-0.0130
H16,2.159,1.404,6.948,-0.0020,0.0011,-0.0201
H17,-3.319,-1.173,2.738,-0.0081,-0.0210,0.0227
H18,-4.807,1.721,2.033,-0.0881,0.0573,0.0300
H19,-5.696,-0.351,-1.862,-0.0360,-0.0001,-0.0083
H20,-2.610,1.122,-2.671,-0.0416,-0.0303,0.0457
H21,-3.459,-4.320,-0.774,0.0006,-0.0003,0.0054
H22,-2.845,-3.364,-3.882,-0.0106,0.0175,0.0255
H23,0.293,-3.303,0.175,0.0259,-0.0030,-0.0013

# COC[C@@H]1C(=O)OC[C@H]1B(O)O

Energy above the relaxed shape: 0.1141 hartree

atom,x (bohr),y (bohr),z (bohr),Fx (hartree/bohr),Fy (hartree/bohr),Fz (hartree/bohr)
C1,3.848,4.598,-1.029,-0.0005,-0.0013,0.0010
O2,1.770,3.097,-0.268,0.0061,-0.0024,0.0038
C3,2.556,0.788,0.842,-0.0010,0.0058,-0.0049
C4,0.242,-0.707,1.581,-0.0067,0.0078,0.0002
C5,1.006,-3.083,3.015,0.0025,-0.0002,0.0001
O6,2.732,-3.312,4.463,-0.0031,0.0008,-0.0020
O7,-0.559,-4.995,2.406,-0.0036,-0.0045,0.0015
C8,-2.470,-4.126,0.665,0.0165,-0.0188,0.0122
C9,-1.384,-1.757,-0.568,0.0642,-0.0784,0.0407
B10,-3.546,-0.684,-1.665,0.0606,0.2226,-0.0291
O11,-3.015,2.551,-2.202,-0.0096,-0.0632,0.0110
O12,-5.682,-0.987,-2.456,-0.1308,-0.0659,-0.0373
H13,5.043,5.054,0.590,0.0006,0.0003,0.0001
H14,4.980,3.617,-2.449,0.0002,0.0001,-0.0002
H15,3.091,6.329,-1.829,-0.0004,-0.0003,-0.0001
H16,3.698,-0.287,-0.512,0.0005,-0.0005,0.0000
H17,3.717,1.158,2.510,-0.0004,-0.0013,0.0006
H18,-0.895,0.437,2.878,0.0000,0.0001,-0.0011
H19,-2.846,-5.650,-0.654,-0.0005,-0.0007,0.0000
H20,-4.182,-3.727,1.739,-0.0003,0.0003,0.0011
H21,-0.092,-2.366,-2.072,-0.0014,0.0001,-0.0005
H22,-1.347,3.069,-1.642,-0.0079,-0.0053,-0.0021
H23,-6.787,0.234,-3.218,0.0152,0.0050,0.0050

# Cc1ccc([C@@H]2CC[C@@H]2N)cc1

Energy above the relaxed shape: 0.0735 hartree

atom,x (bohr),y (bohr),z (bohr),Fx (hartree/bohr),Fy (hartree/bohr),Fz (hartree/bohr)
C1,2.514,-0.762,7.519,-0.0311,0.0776,-0.0878
C2,1.505,-0.842,4.629,0.0593,0.0227,0.0207
C3,3.008,0.228,2.548,-0.0562,-0.0360,0.0485
C4,1.986,0.025,0.131,0.0742,0.0347,0.0025
C5,-0.254,-1.073,-0.399,-0.0391,-0.0360,0.0045
C6,-1.235,-1.260,-3.082,-0.0093,0.0481,0.0281
C7,0.540,-0.948,-5.259,0.0315,0.0572,0.0108
C8,-0.143,2.077,-5.306,0.0147,-0.0132,0.0038
C9,-2.572,1.456,-3.909,-0.0114,-0.0256,0.0193
N10,-3.570,3.170,-1.921,0.1938,0.0531,-0.1069
C11,-1.672,-2.121,1.697,0.0155,0.0107,-0.0288
C12,-0.749,-2.008,4.174,-0.0032,0.0159,-0.0513
H13,3.660,-2.234,7.787,0.0399,-0.0604,0.0202
H14,3.579,1.004,7.611,0.0043,-0.0035,0.0050
H15,0.941,-0.506,8.684,-0.0209,-0.0081,0.0227
H16,4.776,1.085,3.012,0.0074,0.0045,-0.0041
H17,3.359,0.832,-1.271,-0.0252,-0.0110,0.0023
H18,-2.507,-2.733,-3.164,-0.0264,-0.0360,-0.0039
H19,-0.084,-1.743,-6.961,-0.0105,-0.0159,-0.0214
H20,2.575,-1.356,-4.983,-0.0127,-0.0006,0.0000
H21,-0.432,2.971,-7.137,0.0056,0.0010,0.0004
H22,1.183,3.203,-4.121,-0.0090,-0.0089,-0.0099
H23,-4.034,0.909,-5.305,0.0029,0.0089,0.0104
H24,-2.109,3.293,-0.666,-0.0169,0.0027,0.0034
H25,-4.974,2.597,-1.291,-0.1620,-0.0676,0.0807
H26,-3.459,-3.047,1.291,0.0017,0.0021,0.0010
H27,-1.947,-2.558,5.617,-0.0169,-0.0165,0.0298

# NC(=O)C/C(O)=C/C(=O)O

Energy above the relaxed shape: 0.0408 hartree

atom,x (bohr),y (bohr),z (bohr),Fx (hartree/bohr),Fy (hartree/bohr),Fz (hartree/bohr)
N1,3.540,-2.287,-2.644,0.1197,0.0154,0.0392
C2,1.270,-2.192,-3.555,-0.0489,-0.0148,0.0565
O3,0.791,-2.287,-5.728,-0.0177,0.0045,-0.0617
C4,-0.897,-2.312,-1.473,0.0235,0.0110,-0.0407
C5,-0.551,-0.388,0.472,0.0167,-0.0217,0.0387
O6,1.350,-1.169,2.160,-0.0225,0.0176,-0.0229
C7,-2.001,1.676,0.771,0.0001,0.0106,0.0118
C8,-1.571,3.362,3.052,0.0480,-0.1234,-0.0743
O9,0.065,2.883,4.545,0.0288,0.0033,0.0361
O10,-3.029,5.138,3.128,-0.0746,0.1158,0.0261
H11,4.115,-2.052,-0.730,-0.0280,-0.0049,-0.0381
H12,5.078,-2.006,-3.886,-0.0330,-0.0083,0.0168
H13,-0.987,-4.188,-0.768,0.0060,-0.0152,0.0135
H14,-2.538,-2.087,-2.599,-0.0189,0.0098,-0.0057
H15,1.464,0.172,3.425,-0.0020,0.0003,0.0010
H16,-3.536,1.994,-0.593,0.0105,0.0025,0.0112
H17,-2.561,6.158,4.603,-0.0075,-0.0024,-0.0076

# CC(=O)COC(=O)/C=C/CCO

Energy above the relaxed shape: 0.1412 hartree

atom,x (bohr),y (bohr),z (bohr),Fx (hartree/bohr),Fy (hartree/bohr),Fz (hartree/bohr)
C1,-5.978,3.122,-5.750,-0.0176,-0.0013,0.0580
C2,-3.985,3.039,-3.479,0.0043,-0.0304,-0.2134
O3,-4.553,3.767,-1.591,-0.0322,0.0515,0.1774
C4,-1.375,2.363,-4.454,0.0222,0.1183,0.0815
O5,0.306,2.363,-2.230,-0.0070,-0.0039,-0.0042
C6,-0.189,0.512,-0.685,-0.0781,-0.1585,-0.0453
O7,-1.703,-1.531,-1.422,0.0663,0.1153,0.0334
C8,1.337,0.133,1.543,0.0542,0.1118,-0.0410
C9,1.268,-1.582,3.259,0.0401,0.0411,0.0036
C10,2.832,-1.808,5.393,0.0175,-0.0097,0.0581
C11,4.688,-4.038,5.282,-0.0257,0.0114,0.0235
O12,6.554,-3.571,3.476,-0.0466,-0.0006,-0.0871
H13,-5.480,3.942,-7.460,0.0191,0.0282,-0.0264
H14,-6.152,1.222,-6.275,-0.0132,-0.0348,-0.0048
H15,-7.861,3.892,-5.051,0.0282,-0.0113,-0.0082
H16,-0.602,4.139,-5.366,-0.0148,-0.0245,-0.0016
H17,-1.258,0.818,-5.456,0.0071,-0.0823,-0.0520
H18,2.809,1.701,1.573,-0.0155,-0.0199,0.0094
H19,-0.038,-2.772,2.923,-0.0956,-0.0964,-0.0131
H20,1.576,-1.963,7.110,0.0151,-0.0019,-0.0132
H21,4.065,-0.255,5.642,0.0059,0.0259,0.0026
H22,5.707,-3.998,7.080,-0.0043,-0.0102,-0.0020
H23,3.367,-5.670,5.144,0.0252,-0.0066,-0.0082
H24,5.524,-3.286,1.674,0.0452,-0.0115,0.0730

# C[S@@](=O)CO/C=C/CF

Energy above the relaxed shape: 0.0109 hartree

atom,x (bohr),y (bohr),z (bohr),Fx (hartree/bohr),Fy (hartree/bohr),Fz (hartree/bohr)
C1,-1.400,-5.224,-0.744,-0.0005,0.0006,0.0002
S2,1.305,-3.429,0.222,0.0000,0.0000,-0.0002
O3,3.586,-4.889,-0.498,0.0001,0.0000,0.0001
C4,1.030,-1.077,-2.303,-0.0002,0.0004,-0.0002
O5,-1.188,0.370,-2.184,0.0005,0.0017,-0.0018
C6,-1.237,2.324,-0.513,0.0001,-0.0059,-0.0033
C7,0.514,2.968,1.180,-0.0110,-0.0200,-0.0089
C8,-0.038,5.096,2.809,0.0808,0.0553,0.0071
F9,-0.211,4.494,5.313,-0.0114,-0.0108,0.0122
H10,-3.050,-3.993,-0.753,0.0003,-0.0004,0.0001
H11,-1.647,-6.743,0.614,0.0001,-0.0001,-0.0001
H12,-1.023,-5.988,-2.617,0.0000,0.0000,-0.0002
H13,1.005,-2.127,-4.071,0.0002,-0.0002,0.0001
H14,2.732,0.081,-2.191,0.0001,-0.0001,0.0000
H15,-2.967,3.387,-0.734,-0.0002,-0.0006,0.0007
H16,2.216,1.877,1.469,0.0000,0.0021,0.0015
H17,1.758,6.474,2.772,-0.0358,-0.0254,-0.0028
H18,-1.548,6.275,2.232,-0.0229,0.0035,-0.0045